Bond lengths and angles, calculated (gas phase, atoms numbered as in the SMILES, hydrogens last):

CS(=O)(=O)/C=C/[C@@H](O)C#N

bond: length (Å)
- C1-S2: 1.764
- S2=O3: 1.433
- S2=O4: 1.432
- S2-C5: 1.758
- C5=C6: 1.327
- C6-C7: 1.501
- C7-O8: 1.405
- C7-C9: 1.480
- C9#N10: 1.156

angle: value (degrees)
- C1-S2-O3: 108.2
- C1-S2-O4: 108.1
- C1-S2-C5: 103.0
- O3-S2-O4: 120.6
- O3-S2-C5: 108.3
- O4-S2-C5: 107.3
- S2-C5-C6: 119.3
- C5-C6-C7: 122.8
- C6-C7-O8: 109.5
- C6-C7-C9: 109.6
- O8-C7-C9: 111.3
- C7-C9-N10: 178.7

CS(=O)(=O)/C=C\[C@@H](O)C#N

bond: length (Å)
- C1-S2: 1.759
- S2=O3: 1.440
- S2=O4: 1.430
- S2-C5: 1.764
- C5=C6: 1.334
- C6-C7: 1.523
- C7-O8: 1.397
- C7-C9: 1.483
- C9#N10: 1.156

angle: value (degrees)
- C1-S2-O3: 107.7
- C1-S2-O4: 108.8
- C1-S2-C5: 104.5
- O3-S2-O4: 119.8
- O3-S2-C5: 108.7
- O4-S2-C5: 106.3
- S2-C5-C6: 126.8
- C5-C6-C7: 128.7
- C6-C7-O8: 114.2
- C6-C7-C9: 109.6
- O8-C7-C9: 113.1
- C7-C9-N10: 177.3

CO[C@@H]1C[C@@H](OC(F)(F)F)[C@@H]2C[C@@H](C(=O)O)S[C@@H]2[C@@H]1Cl

bond: length (Å)
- C1-O2: 1.412
- O2-C3: 1.404
- C3-C4: 1.517
- C4-C5: 1.516
- C5-O6: 1.457
- O6-C7: 1.335
- C7-F8: 1.340
- C7-F9: 1.321
- C7-F10: 1.339
- C5-C11: 1.521
- C11-C12: 1.527
- C12-C13: 1.528
- C13-C14: 1.509
- C14=O15: 1.203
- C14-O16: 1.345
- C13-S17: 1.842
- S17-C18: 1.811
- C18-C19: 1.536
- C19-Cl20: 1.791
- C19-C3: 1.531
- C18-C11: 1.532

angle: value (degrees)
- C1-O2-C3: 113.9
- O2-C3-C4: 106.9
- O2-C3-C19: 114.1
- C4-C3-C19: 111.0
- C3-C4-C5: 111.2
- C4-C5-O6: 108.0
- C4-C5-C11: 113.7
- O6-C5-C11: 106.2
- C5-O6-C7: 115.5
- O6-C7-F8: 112.7
- O6-C7-F9: 108.5
- O6-C7-F10: 112.6
- F8-C7-F9: 108.3
- F8-C7-F10: 106.3

CO[C@@H]1C[C@@H](OC(F)(F)F)[C@@H]2C[C@@H](C(=O)O)S[C@H]2[C@@H]1Cl

bond: length (Å)
- C1-O2: 1.413
- O2-C3: 1.413
- C3-C4: 1.530
- C4-C5: 1.522
- C5-O6: 1.447
- O6-C7: 1.334
- C7-F8: 1.342
- C7-F9: 1.341
- C7-F10: 1.320
- C5-C11: 1.512
- C11-C12: 1.518
- C12-C13: 1.528
- C13-C14: 1.508
- C14=O15: 1.203
- C14-O16: 1.345
- C13-S17: 1.845
- S17-C18: 1.818
- C18-C19: 1.511
- C19-Cl20: 1.784
- C19-C3: 1.529
- C18-C11: 1.526

angle: value (degrees)
- C1-O2-C3: 113.0
- O2-C3-C4: 110.2
- O2-C3-C19: 108.0
- C4-C3-C19: 110.3
- C3-C4-C5: 111.1
- C4-C5-O6: 108.8
- C4-C5-C11: 109.8
- O6-C5-C11: 108.0
- C5-O6-C7: 115.4
- O6-C7-F8: 112.7
- O6-C7-F9: 112.6
- O6-C7-F10: 108.7
- F8-C7-F9: 106.2
- F8-C7-F10: 108.3

CO[C@@H]1C[C@@H](OC(F)(F)F)[C@H]2C[C@@H](C(=O)O)S[C@@H]2[C@H]1Cl

bond: length (Å)
- C1-O2: 1.417
- O2-C3: 1.410
- C3-C4: 1.529
- C4-C5: 1.519
- C5-O6: 1.451
- O6-C7: 1.336
- C7-F8: 1.341
- C7-F9: 1.339
- C7-F10: 1.319
- C5-C11: 1.517
- C11-C12: 1.518
- C12-C13: 1.529
- C13-C14: 1.509
- C14=O15: 1.202
- C14-O16: 1.346
- C13-S17: 1.846
- S17-C18: 1.815
- C18-C19: 1.512
- C19-Cl20: 1.789
- C19-C3: 1.527
- C18-C11: 1.524

angle: value (degrees)
- C1-O2-C3: 114.1
- O2-C3-C4: 107.6
- O2-C3-C19: 110.3
- C4-C3-C19: 110.7
- C3-C4-C5: 113.4
- C4-C5-O6: 108.9
- C4-C5-C11: 110.0
- O6-C5-C11: 108.1
- C5-O6-C7: 115.4
- O6-C7-F8: 112.5
- O6-C7-F9: 112.5
- O6-C7-F10: 108.6
- F8-C7-F9: 106.3
- F8-C7-F10: 108.4

CO[C@@H]1C[C@@H](OC(F)(F)F)[C@H]2C[C@@H](C(=O)O)S[C@H]2[C@@H]1Cl

bond: length (Å)
- C1-O2: 1.412
- O2-C3: 1.413
- C3-C4: 1.528
- C4-C5: 1.517
- C5-O6: 1.451
- O6-C7: 1.334
- C7-F8: 1.341
- C7-F9: 1.320
- C7-F10: 1.340
- C5-C11: 1.523
- C11-C12: 1.530
- C12-C13: 1.534
- C13-C14: 1.510
- C14=O15: 1.205
- C14-O16: 1.343
- C13-S17: 1.837
- S17-C18: 1.809
- C18-C19: 1.527
- C19-Cl20: 1.782
- C19-C3: 1.522
- C18-C11: 1.535

angle: value (degrees)
- C1-O2-C3: 113.2
- O2-C3-C4: 110.9
- O2-C3-C19: 107.9
- C4-C3-C19: 108.9
- C3-C4-C5: 109.4
- C4-C5-O6: 109.0
- C4-C5-C11: 113.5
- O6-C5-C11: 107.7
- C5-O6-C7: 115.2
- O6-C7-F8: 112.7
- O6-C7-F9: 108.6
- O6-C7-F10: 112.6
- F8-C7-F9: 108.3
- F8-C7-F10: 106.2